# Conformers of O/N=C(\Cl)CC1CCC1 (computed, gas phase, atoms numbered as in the SMILES, hydrogens last, ±0.1 kcal/mol)

conformer: shape, energy above the lowest (kcal/mol)
- 1: H10-O1-N2-C3 179°; N2-C3-C5-C6 -113°; C3-C5-C6-C7 68°, 0.00
- 2: H10-O1-N2-C3 179°; N2-C3-C5-C6 -112°; C3-C5-C6-C7 72°, 0.60
- 3: H10-O1-N2-C3 180°; N2-C3-C5-C6 -110°; C3-C5-C6-C7 180°, 0.61
- 4: H10-O1-N2-C3 -1°; N2-C3-C5-C6 -112°; C3-C5-C6-C7 170°, 1.32
- 5: H10-O1-N2-C3 179°; N2-C3-C5-C6 -92°; C3-C5-C6-C7 61°, 1.58